Computed reaction enthalpies from bond strengths (gas phase, 298.15 K, bond dissociation enthalpies in kJ/mol, from a machine-learned potential, ±3 kJ/mol):

CC(C)COc1cccc(C(C)(C)C)c1 + N -> CC(C)CN + CC(C)(C)c1cccc(O)c1: ΔH 9.0 kJ/mol
  broken: C-O in CC(C)COc1cccc(C(C)(C)C)c1 282.0, N-H in N 448.6
  formed: C-N in CC(C)CN 358.1, O-H in CC(C)(C)c1cccc(O)c1 363.5